Computed tautomeric equilibria (gas phase, 298.15 K, ±0.4 kcal/mol)

tautomer A: tautomer B, ΔH (A to B) (kcal/mol), ΔG (A to B) (kcal/mol)
- NCC1=CC=CCC1=O: NCc1ccccc1O, -21.2, -19.7
- O=NCC1CCSC1: ON=CC1CCSC1, -15.7, -15.5